Reaction enthalpies from bond strengths (computed, isolated molecules, 298.15 K, bond dissociation enthalpies in kJ/mol, ±2 kJ/mol):

N#Cc1ncc(C2CC2)cn1 + hydrogen chloride (Cl) → N#Cc1ncc(Cl)cn1 + cyclopropane (C1CC1)
Broken: C-C in N#Cc1ncc(C2CC2)cn1 486, Cl-H in hydrogen chloride (Cl) 431
Formed: C-Cl in N#Cc1ncc(Cl)cn1 405, C-H in cyclopropane (C1CC1) 455
ΔH = 917 - 860 = 57 kJ/mol